**Bond strengths, calculated (isolated molecules, 298.15 K, some bonds left out, ±2 kJ/mol)**

C=CCC1C(=O)NC(=O)C1c1ccco1

{"bond": "N-H", "radicals_formed": "C=CCC1C(=O)[N]C(=O)C1c1ccco1 + [H] (hydrogen atom)", "bond_dissociation_enthalpy_kj_per_mol": 512.4}
{"bond": "C-H", "radicals_formed": "C=CCC1C(=O)NC(=O)C1c1[c]cco1 + [H] (hydrogen atom)", "bond_dissociation_enthalpy_kj_per_mol": 503.0}
{"bond": "C-H", "radicals_formed": "C=CCC1C(=O)NC(=O)C1c1c[c]co1 + [H] (hydrogen atom)", "bond_dissociation_enthalpy_kj_per_mol": 502.6}
{"bond": "C-H", "radicals_formed": "C=CCC1C(=O)NC(=O)C1c1cc[c]o1 + [H] (hydrogen atom)", "bond_dissociation_enthalpy_kj_per_mol": 502.3}
{"bond": "C-H", "radicals_formed": "[CH]=CCC1C(=O)NC(=O)C1c1ccco1 + [H] (hydrogen atom)", "bond_dissociation_enthalpy_kj_per_mol": 466.3}
{"bond": "C-H", "radicals_formed": "C=[C]CC1C(=O)NC(=O)C1c1ccco1 + [H] (hydrogen atom)", "bond_dissociation_enthalpy_kj_per_mol": 453.6}
{"bond": "C-C", "radicals_formed": "C=CCC1[CH]C(=O)NC1=O + [c]1ccco1", "bond_dissociation_enthalpy_kj_per_mol": 445.4}
{"bond": "C-C", "radicals_formed": "[CH]=C (vinyl radical) + [CH2]C1C(=O)NC(=O)C1c1ccco1", "bond_dissociation_enthalpy_kj_per_mol": 426.7}
{"bond": "C-H", "radicals_formed": "C=CC[C]1C(=O)NC(=O)C1c1ccco1 + [H] (hydrogen atom)", "bond_dissociation_enthalpy_kj_per_mol": 384.4}
{"bond": "C-H", "radicals_formed": "C=C[CH]C1C(=O)NC(=O)C1c1ccco1 + [H] (hydrogen atom)", "bond_dissociation_enthalpy_kj_per_mol": 368.2}
{"bond": "C-H", "radicals_formed": "C=CCC1[C](c2ccco2)C(=O)NC1=O + [H] (hydrogen atom)", "bond_dissociation_enthalpy_kj_per_mol": 323.6}
{"bond": "C-C", "radicals_formed": "[CH2]C=C (allyl radical) + O=C1[CH]C(c2ccco2)C(=O)N1", "bond_dissociation_enthalpy_kj_per_mol": 302.3}

CC#CC1C(=O)NC(=O)C1Cl

{"bond": "C-C", "radicals_formed": "[CH3] (methyl radical) + [C]#CC1C(=O)NC(=O)C1Cl", "bond_dissociation_enthalpy_kj_per_mol": 534.0}
{"bond": "N-H", "radicals_formed": "CC#CC1C(=O)[N]C(=O)C1Cl + [H] (hydrogen atom)", "bond_dissociation_enthalpy_kj_per_mol": 513.4}
{"bond": "C-C", "radicals_formed": "[C]#CC + O=C1[CH]C(Cl)C(=O)N1", "bond_dissociation_enthalpy_kj_per_mol": 489.1}
{"bond": "C-H", "radicals_formed": "[CH2]C#CC1C(=O)NC(=O)C1Cl + [H] (hydrogen atom)", "bond_dissociation_enthalpy_kj_per_mol": 384.2}
{"bond": "C-H", "radicals_formed": "CC#CC1[C](Cl)C(=O)NC1=O + [H] (hydrogen atom)", "bond_dissociation_enthalpy_kj_per_mol": 378.5}
{"bond": "C-H", "radicals_formed": "CC#C[C]1C(=O)NC(=O)C1Cl + [H] (hydrogen atom)", "bond_dissociation_enthalpy_kj_per_mol": 342.7}
{"bond": "C-Cl", "radicals_formed": "CC#CC1[CH]C(=O)NC1=O + [Cl] (chlorine atom)", "bond_dissociation_enthalpy_kj_per_mol": 315.2}

CC#CC1C(=O)NC(=O)C1OC(C)=O

{"bond": "C-C", "radicals_formed": "[CH3] (methyl radical) + [C]#CC1C(=O)NC(=O)C1OC(C)=O", "bond_dissociation_enthalpy_kj_per_mol": 531.6}
{"bond": "C-C", "radicals_formed": "[C]#CC + CC(=O)OC1[CH]C(=O)NC1=O", "bond_dissociation_enthalpy_kj_per_mol": 494.6}
{"bond": "C-O", "radicals_formed": "CC#CC1C(=O)NC(=O)C1[O] + C[C]=O (acetyl radical)", "bond_dissociation_enthalpy_kj_per_mol": 422.2}
{"bond": "C-H", "radicals_formed": "[CH2]C(=O)OC1C(=O)NC(=O)C1C#CC + [H] (hydrogen atom)", "bond_dissociation_enthalpy_kj_per_mol": 413.1}
{"bond": "C-C", "radicals_formed": "CC#CC1C(=O)NC(=O)C1O[C]=O + [CH3] (methyl radical)", "bond_dissociation_enthalpy_kj_per_mol": 407.0}
{"bond": "C-H", "radicals_formed": "CC#CC1[C](OC(C)=O)C(=O)NC1=O + [H] (hydrogen atom)", "bond_dissociation_enthalpy_kj_per_mol": 391.6}
{"bond": "C-H", "radicals_formed": "[CH2]C#CC1C(=O)NC(=O)C1OC(C)=O + [H] (hydrogen atom)", "bond_dissociation_enthalpy_kj_per_mol": 383.2}
{"bond": "C-H", "radicals_formed": "CC#C[C]1C(=O)NC(=O)C1OC(C)=O + [H] (hydrogen atom)", "bond_dissociation_enthalpy_kj_per_mol": 347.0}
{"bond": "C-O", "radicals_formed": "CC#CC1[CH]C(=O)NC1=O + CC([O])=O", "bond_dissociation_enthalpy_kj_per_mol": 343.6}

CC#CC1CC(=O)NC1=O

{"bond": "C-C", "radicals_formed": "[CH3] (methyl radical) + [C]#CC1CC(=O)NC1=O", "bond_dissociation_enthalpy_kj_per_mol": 530.5}
{"bond": "C-C", "radicals_formed": "[C]#CC + O=C1[CH]CC(=O)N1", "bond_dissociation_enthalpy_kj_per_mol": 484.7}
{"bond": "C-H", "radicals_formed": "CC#CC1[CH]C(=O)NC1=O + [H] (hydrogen atom)", "bond_dissociation_enthalpy_kj_per_mol": 401.7}
{"bond": "C-H", "radicals_formed": "[CH2]C#CC1CC(=O)NC1=O + [H] (hydrogen atom)", "bond_dissociation_enthalpy_kj_per_mol": 382.4}
{"bond": "C-H", "radicals_formed": "CC#C[C]1CC(=O)NC1=O + [H] (hydrogen atom)", "bond_dissociation_enthalpy_kj_per_mol": 340.2}